**Geometry of CNC(=O)NC(C)(C)C, C6H14N2O (computed, gas phase, Å, at the energy minimum)**

23
CNC(=O)NC(C)(C)C C6H14N2O
H 1.90 -1.18 0.20
H -1.22 0.80 0.61
H 0.76 2.22 -0.93
H 1.73 2.11 1.96
H 0.38 1.20 2.63
H 1.47 0.69 -1.49
H 1.42 -0.95 1.89
N -2.14 -0.92 -0.81
C -2.55 -2.01 -1.67
H 0.09 2.50 1.46
C -0.78 -0.73 -0.64
N -0.48 0.16 0.37
H -2.70 -0.77 0.01
H -2.11 -1.88 -2.65
C 0.76 1.68 1.73
H -2.25 -2.99 -1.29
H -3.63 -1.99 -1.77
C 1.81 -0.45 1.00
C 1.41 1.39 -0.66
H 2.80 -0.05 1.23
C 0.88 0.68 0.59
O 0.04 -1.29 -1.33
H 2.41 1.78 -0.46

Rotational constants (GHz): 3.330, 0.912, 0.855